Computed electron affinities of radicals (gas phase, 298.15 K, from a machine-learned potential, ±0.5 kcal/mol)

radical,anion,electron affinity (kcal/mol)
CSCOC(=O)[C]1CC1,CSCOC(=O)[C-]1CC1,45.5